Isomers of C5H3N3S (computed, gas phase, 298.15 K, ±0.018 eV)

| isomer | enthalpy above the lowest of these (eV) |
| --- | --- |
| N#Cc1ccnc(S)n1 | 0.000 |
| c1ncc2nscc2n1 | 0.005 |
| N#Cc1nccc(S)n1 | 0.019 |
| c1cc2nscc2nn1 | 0.984 |